Reaction enthalpies from bond strengths, computed (isolated molecules, 298.15 K, bond dissociation enthalpies in kJ/mol, machine-learned potential, ±1.8 kJ/mol):

C=CC=CO + OO → C=CC=C(O)O + O; broken C-H in C=CC=CO 460.3, O-O in OO 209.5; formed C-O in C=CC=C(O)O 474.5, H-O in O 496.4; ΔH 669.8 - 970.9 = -301.1 kJ/mol